Isomers of C14H28N2OSSi, computed (gas phase, 298.15 K, ±1.2 kJ/mol):

| isomer | enthalpy above the lowest of these (kJ/mol) |
| --- | --- |
| C[Si](C)(C)[C@@H]1CO[C@@H](C[C@@H]2C[C@@H]3SCCC[C@H]3N2)N1 | 0.0 |
| C[Si](C)(C)[C@@H]1CO[C@@H](C[C@@H]2C[C@H]3SCCC[C@H]3N2)N1 | 6.7 |
| C[Si](C)(C)[C@@H]1CO[C@@H](C[C@@H]2C[C@@H]3SCCC[C@@H]3N2)N1 | 10.0 |
| C[Si](C)(C)[C@@H]1CO[C@@H](C[C@H]2C[C@@H]3SCCC[C@@H]3N2)N1 | 24.3 |